**Bonds broken and formed (calculated, isolated molecules, 298.15 K, bond dissociation enthalpies in kcal/mol, machine-learned potential, ±0.5 kcal/mol)**

CC(=O)OCOCOCBr + [H][H] → COC(C)=O + OCOCBr: ΔH -12.7 kcal/mol
  broken: C-O in CC(=O)OCOCOCBr 87.5, H-H in [H][H] 104.1
  formed: C-H in COC(C)=O 99.4, O-H in OCOCBr 104.9